Calculated effects of one substituent (isolated molecules, 298.15 K, from a machine-learned potential, ±0.6 kcal/mol):

Bond dissociation enthalpy:

{"substituent": "H", "molecule": "dimethoxyphosphoryloxybenzene, COP(=O)(OC)Oc1ccccc1", "product": "COP(=O)(OC)Oc1[c]cccc1 + [H]", "bond_dissociation_enthalpy_kcal_per_mol": 115.4}
{"substituent": "ethynyl", "molecule": "C#Cc1ccc(OP(=O)(OC)OC)cc1", "product": "C#Cc1c[c]c(OP(=O)(OC)OC)cc1 + [H]", "bond_dissociation_enthalpy_kcal_per_mol": 115.2}
{"substituent": "formyl", "molecule": "COP(=O)(OC)Oc1ccc(C=O)cc1", "product": "COP(=O)(OC)Oc1[c]cc(C=O)cc1 + [H]", "bond_dissociation_enthalpy_kcal_per_mol": 115.1}
{"substituent": "hydroxy", "molecule": "COP(=O)(OC)Oc1ccc(O)cc1", "product": "COP(=O)(OC)Oc1[c]cc(O)cc1 + [H]", "bond_dissociation_enthalpy_kcal_per_mol": 115.0}
{"substituent": "methylthio", "molecule": "COP(=O)(OC)Oc1ccc(SC)cc1", "product": "COP(=O)(OC)Oc1[c]cc(SC)cc1 + [H]", "bond_dissociation_enthalpy_kcal_per_mol": 114.8}

Loss of hydrogen from the alcohol:

{"substituent": "difluoromethyl", "molecule": "OCC(CC(F)F)C1CC1", "product": "O=CC(CC(F)F)C1CC1 + [H][H]", "reaction_enthalpy_kcal_per_mol": 16.8}
{"substituent": "hydroxy", "molecule": "OCC(CO)C1CC1", "product": "O=CC(CO)C1CC1 + [H][H]", "reaction_enthalpy_kcal_per_mol": 16.4}
{"substituent": "4-pyridyl", "molecule": "OCC(Cc1ccncc1)C1CC1", "product": "O=CC(Cc1ccncc1)C1CC1 + [H][H]", "reaction_enthalpy_kcal_per_mol": 18.0}
{"substituent": "isopropenyl", "molecule": "C=C(C)CC(CO)C1CC1", "product": "C=C(C)CC(C=O)C1CC1 + [H][H]", "reaction_enthalpy_kcal_per_mol": 17.8}
{"substituent": "dimethylphosphino", "molecule": "CP(C)CC(CO)C1CC1", "product": "CP(C)CC(C=O)C1CC1 + [H][H]", "reaction_enthalpy_kcal_per_mol": 18.3}

Proton affinity:

{"substituent": "methylthio", "molecule": "CSC(C#N)CCl", "product": "CSC(C#[NH+])CCl", "proton_affinity_kcal_per_mol": 188.3}
{"substituent": "H", "molecule": "N#CCCCl", "product": "[NH+]#CCCCl", "proton_affinity_kcal_per_mol": 186.0}
{"substituent": "4-chlorophenyl", "molecule": "N#CC(CCl)c1ccc(Cl)cc1", "product": "[NH+]#CC(CCl)c1ccc(Cl)cc1", "proton_affinity_kcal_per_mol": 189.6}
{"substituent": "amino", "molecule": "N#CC(N)CCl", "product": "[NH+]#CC(N)CCl", "proton_affinity_kcal_per_mol": 187.5}
{"substituent": "4-pyridyl", "molecule": "N#CC(CCl)c1ccncc1", "product": "[NH+]#CC(CCl)c1ccncc1", "proton_affinity_kcal_per_mol": 186.8}